Computed positions (Å) and forces (eV/Å, ±0.009), distorted molecules. Atoms in the order of the SMILES, hydrogens last

**N#CC1=C[C@@H](c2cccs2)C1**

Energy above the relaxed shape: 7.703 eV

Positions:
N1 4.427 1.559 1.587
C2 3.362 1.205 0.962
C3 2.127 0.807 0.395
C4 1.795 0.326 -0.664
C5 0.209 0.789 -0.461
C6 -0.825 -0.307 -0.310
C7 -2.180 -0.606 -0.915
C8 -2.649 -1.545 -0.389
C9 -1.839 -2.457 0.392
S10 -0.312 -1.745 0.579
C11 0.701 1.612 0.807
H12 2.162 -0.178 -1.536
H13 -0.007 1.340 -1.487
H14 -2.478 0.488 -1.418
H15 -3.653 -1.856 -0.775
H16 -2.062 -3.423 0.749
H17 0.564 2.420 0.729
H18 0.377 1.336 1.832

Forces:
N1 -7.685 -2.470 -4.556
C2 8.277 1.984 4.901
C3 1.730 7.432 9.040
C4 -6.610 -3.690 -7.765
C5 0.707 -0.783 -2.893
C6 0.346 -1.550 -0.590
C7 10.745 18.765 -5.034
C8 -8.633 -15.716 5.478
C9 -0.427 2.245 -1.139
S10 -1.074 1.227 -0.575
C11 4.201 -22.102 1.652
H12 0.553 -0.211 0.132
H13 -0.003 -0.312 2.420
H14 -0.207 -3.642 0.864
H15 0.629 -0.217 1.058
H16 -0.323 -0.698 0.273
H17 -2.029 20.238 -2.337
H18 -0.197 -0.500 -0.928

**COc1ccc(C/C(C#N)=N\O)cc1**

Energy above the relaxed shape: 9.071 eV

Positions:
C1 -1.925 -1.533 -3.512
O2 -1.905 -0.201 -2.923
C3 -1.011 -0.117 -1.788
C4 -0.091 -1.064 -1.486
C5 0.611 -0.770 -0.393
C6 0.717 0.503 0.302
C7 1.704 0.669 1.370
C8 1.052 0.199 2.868
C9 1.196 -1.162 3.153
N10 1.296 -2.170 3.151
N11 0.507 0.807 3.570
O12 0.487 2.212 3.468
C13 -0.159 1.411 -0.246
C14 -1.107 1.174 -1.093
H15 -1.005 -1.685 -3.929
H16 -2.649 -1.325 -4.084
H17 -2.238 -2.322 -2.724
H18 0.026 -1.993 -1.912
H19 1.645 -1.401 -0.035
H20 1.748 1.676 1.621
H21 2.580 0.067 1.403
H22 0.002 2.616 3.908
H23 -0.114 2.418 0.443
H24 -1.715 1.850 -1.593

Forces:
C1 1.810 -0.075 6.891
O2 2.034 -0.574 2.842
C3 -3.240 2.830 -2.302
C4 -1.258 0.546 0.266
C5 7.294 0.474 4.848
C6 -0.666 -4.332 -2.826
C7 -2.289 -0.890 3.110
C8 11.436 -10.341 -16.980
C9 -2.697 24.210 -0.824
N10 2.794 -26.631 0.419
N11 -12.352 14.272 17.301
O12 13.880 -10.187 -13.907
C13 2.546 5.379 7.151
C14 -0.975 -4.461 -4.511
H15 2.099 -0.939 -1.311
H16 -5.239 0.182 -5.198
H17 0.714 1.155 -1.305
H18 0.041 -1.635 -1.214
H19 -3.320 0.806 -1.230
H20 1.220 1.934 -0.074
H21 0.879 0.040 -0.876
H22 -13.121 8.723 12.211
H23 -0.402 -1.805 -2.270
H24 -1.185 1.319 -0.214

**OC1COOC1**

Energy above the relaxed shape: 3.582 eV

Positions:
O1 -1.538 0.564 0.812
C2 -0.619 0.076 -0.302
C3 -0.210 -1.103 -0.173
O4 1.092 -1.000 0.513
O5 1.820 0.045 -0.303
C6 0.744 1.012 -0.143
H7 -1.047 0.574 1.554
H8 -1.234 0.289 -1.101
H9 -0.674 -1.746 0.630
H10 0.145 -1.590 -0.986
H11 0.792 1.642 0.561
H12 1.119 1.636 -1.067

Forces:
O1 -1.449 -0.774 -4.986
C2 -3.937 14.661 2.226
C3 5.597 -11.400 5.275
O4 1.714 -0.378 0.797
O5 -2.637 -0.378 2.204
C6 1.175 -4.184 -10.489
H7 2.552 0.015 3.957
H8 -0.778 0.602 -2.019
H9 -0.266 0.366 -1.456
H10 -0.269 -1.770 -3.008
H11 0.106 3.826 6.372
H12 -1.810 -0.585 1.127

**COc1ccc([C@@H](O)[C@@H](O)CCN)cc1**

Energy above the relaxed shape: 0.971 eV

Positions:
C1 -3.796 2.219 2.704
O2 -3.214 2.576 1.468
C3 -1.995 2.037 1.186
C4 -1.316 1.148 2.012
C5 -0.073 0.651 1.617
C6 0.503 1.031 0.415
C7 1.816 0.468 -0.050
O8 2.467 -0.184 1.023
C9 1.651 -0.512 -1.216
O10 2.969 -0.954 -1.511
C11 0.717 -1.671 -0.902
C12 0.550 -2.632 -2.070
N13 1.817 -3.322 -2.361
C14 -0.186 1.939 -0.396
C15 -1.422 2.435 -0.023
H16 -4.749 2.737 2.748
H17 -3.965 1.143 2.767
H18 -3.172 2.537 3.542
H19 -1.732 0.836 2.957
H20 0.457 -0.039 2.257
H21 2.445 1.286 -0.419
H22 3.195 -0.663 0.610
H23 1.243 0.046 -2.070
H24 2.882 -1.802 -1.977
H25 -0.261 -1.270 -0.636
H26 1.093 -2.208 -0.026
H27 -0.267 -3.328 -1.861
H28 0.190 -1.899 -3.231
H29 1.750 -3.845 -3.224
H30 2.019 -3.992 -1.629
H31 0.257 2.265 -1.329
H32 -1.958 3.137 -0.646

Forces:
C1 -0.020 0.045 0.020
O2 0.029 -0.007 -0.003
C3 -0.024 0.003 0.007
C4 0.006 0.015 -0.019
C5 -0.004 -0.017 0.008
C6 0.006 0.018 -0.020
C7 0.003 -0.031 0.021
O8 -0.010 -0.002 -0.001
C9 0.048 0.049 0.028
O10 -0.008 0.017 0.026
C11 -0.087 0.148 -0.365
C12 -0.720 1.803 -2.753
N13 -0.176 0.184 -0.233
C14 0.011 -0.011 0.007
C15 0.009 0.001 -0.019
H16 0.018 -0.011 -0.002
H17 -0.007 -0.022 -0.003
H18 -0.003 -0.011 -0.009
H19 -0.007 -0.006 0.017
H20 0.001 0.006 0.003
H21 0.001 0.002 -0.006
H22 0.008 0.005 0.000
H23 -0.025 -0.031 -0.003
H24 -0.005 -0.006 -0.027
H25 -0.019 0.004 0.001
H26 0.027 -0.075 -0.021
H27 -0.071 0.160 -0.295
H28 1.087 -2.265 3.558
H29 -0.010 0.019 0.012
H30 -0.044 0.014 0.062
H31 -0.013 0.004 0.001
H32 0.001 -0.001 0.006

**O=C1[C@@H](S)CC[C@@H]1c1ccc([N+](=O)[O-])cc1**

Energy above the relaxed shape: 0.481 eV

Positions:
O1 -1.134 -2.187 -0.702
C2 -0.044 -1.991 -0.266
C3 0.818 -2.974 0.502
S4 0.784 -4.636 -0.292
C5 2.190 -2.379 0.550
C6 1.892 -0.881 0.601
C7 0.809 -0.694 -0.378
C8 -0.022 0.571 -0.287
C9 -1.086 0.814 -1.237
C10 -1.846 1.921 -1.154
C11 -1.636 2.832 -0.147
N12 -2.414 4.059 -0.104
O13 -3.305 4.185 -0.929
O14 -2.201 4.880 0.776
C15 -0.564 2.655 0.727
C16 0.207 1.538 0.713
H17 0.417 -3.075 1.445
H18 -0.531 -4.618 -0.515
H19 2.756 -2.616 -0.348
H20 2.796 -2.741 1.396
H21 2.781 -0.262 0.428
H22 1.529 -0.637 1.664
H23 1.234 -0.712 -1.345
H24 -1.282 0.054 -1.960
H25 -2.647 2.116 -1.850
H26 -0.364 3.439 1.483
H27 0.985 1.417 1.405

Forces:
O1 -0.710 -0.070 -0.251
C2 1.271 0.587 0.162
C3 0.236 -1.257 -2.333
S4 0.160 0.397 0.225
C5 0.899 0.093 0.397
C6 0.894 0.304 2.661
C7 -2.171 0.829 0.149
C8 -0.848 0.387 -0.413
C9 2.394 -1.749 1.422
C10 -1.579 1.042 -0.468
C11 1.500 0.161 0.425
N12 -0.692 0.224 0.321
O13 -0.065 -0.106 -0.405
O14 0.478 -0.154 0.134
C15 -1.001 2.337 1.300
C16 -0.457 -1.506 -1.925
H17 -0.899 -0.162 2.246
H18 -0.143 -0.015 -0.028
H19 -0.065 -0.041 -0.212
H20 -0.340 0.211 -0.241
H21 -0.260 -0.135 -0.047
H22 0.430 -0.277 -1.417
H23 0.461 -0.207 -1.401
H24 -0.074 -0.190 -0.432
H25 -0.031 -0.093 -0.075
H26 -0.271 -0.532 -0.597
H27 0.884 -0.079 0.803

**O=C(CCCl)NCc1ccc(F)cc1**

Energy above the relaxed shape: 0.284 eV

Positions:
O1 1.127 -1.679 -1.654
C2 1.628 -0.668 -1.191
C3 3.034 -0.685 -0.622
C4 3.165 -1.786 0.407
Cl5 2.162 -1.414 1.842
N6 1.030 0.590 -1.117
C7 -0.389 0.674 -1.567
C8 -1.339 0.684 -0.396
C9 -1.369 -0.394 0.490
C10 -2.230 -0.393 1.578
C11 -3.064 0.698 1.762
F12 -3.899 0.703 2.814
C13 -3.067 1.778 0.902
C14 -2.192 1.762 -0.181
H15 3.713 -0.901 -1.449
H16 3.313 0.275 -0.190
H17 2.801 -2.726 0.005
H18 4.185 -1.894 0.757
H19 1.404 1.258 -0.599
H20 -0.597 -0.170 -2.224
H21 -0.499 1.592 -2.143
H22 -0.710 -1.237 0.329
H23 -2.264 -1.216 2.276
H24 -3.735 2.607 1.082
H25 -2.177 2.601 -0.864

Forces:
O1 -0.133 0.636 0.064
C2 0.187 1.247 0.514
C3 0.041 -0.132 -0.019
C4 -0.003 -0.011 -0.010
Cl5 0.000 -0.007 0.009
N6 -2.938 -5.674 -3.861
C7 0.691 0.628 0.561
C8 -0.008 -0.003 -0.092
C9 -0.019 -0.001 0.017
C10 -0.007 0.022 -0.007
C11 0.014 -0.032 -0.008
F12 -0.007 0.005 0.005
C13 -0.021 0.025 0.011
C14 0.007 -0.004 -0.002
H15 0.027 -0.011 0.001
H16 -0.007 -0.001 -0.009
H17 0.013 -0.004 0.006
H18 0.018 -0.002 0.011
H19 1.901 3.372 2.698
H20 0.312 -0.020 0.104
H21 -0.076 -0.014 -0.016
H22 0.007 -0.002 0.002
H23 0.000 -0.013 0.009
H24 0.003 0.000 0.004
H25 -0.002 -0.006 0.010